**Bond dissociation enthalpy by substituent, calculated (gas phase, 298.15 K, machine-learned potential, ±1.8 kJ/mol)**

substituent: molecule, product, bond dissociation enthalpy (kJ/mol)
vinyl: C=CCC(O)CCl, C=C[CH]C(O)CCl + [H], 362.1
phenyl: OC(CCl)Cc1ccccc1, OC([CH]c1ccccc1)CCl + [H], 374.8
ethynyl: C#CCC(O)CCl, C#C[CH]C(O)CCl + [H], 378.1
acetamido: CC(=O)NCC(O)CCl, CC(=O)N[CH]C(O)CCl + [H], 398.8
cyclopropyl: OC(CCl)CC1CC1, OC([CH]C1CC1)CCl + [H], 408.9
tert-butyl: CC(C)(C)CC(O)CCl, CC(C)(C)[CH]C(O)CCl + [H], 415.7
aminomethyl: NCCC(O)CCl, NC[CH]C(O)CCl + [H], 422.4
fluoro: OC(CF)CCl, OC([CH]F)CCl + [H], 422.8